# Deprotonation enthalpies, calculated (gas phase, 298.15 K, ±0.5 kcal/mol)

## CCc1nc(O)c[nH]1

ion formed: atom, deprotonation enthalpy (kcal/mol)
CCc1nc(O)c[n-]1: N, 348.9
CCc1nc([O-])c[nH]1: O, 360.3

## COc1c[nH]cn1

COc1c[n-]cn1: N, 348.9

## COc1nc(C)c[nH]1

COc1nc(C)c[n-]1: N, 350.5

## COc1nc(O)c[nH]1

COc1nc(O)c[n-]1: N, 347.9
COc1nc([O-])c[nH]1: O, 357.5

## COc1nc(S)c[nH]1

COc1nc(S)c[n-]1: N, 341.6
COc1nc([S-])c[nH]1: S, 347.8